Geometry, calculated (isolated molecules, Å, at the energy minimum)

41
C13H23NO4
C 0.520 -2.224 -0.664
H 0.914 4.297 1.932
C 2.161 -2.865 1.039
C -0.977 2.428 -0.437
C -0.387 2.914 0.910
C -1.378 -1.822 0.815
H 2.604 -1.873 1.150
H -0.153 2.031 1.509
H -1.499 -2.880 -1.094
N 0.758 -2.795 0.646
H -2.151 3.292 2.283
H -1.931 4.460 0.968
H 1.433 1.513 -0.724
H 1.686 3.466 0.585
C -1.004 -2.008 -0.669
O 1.251 -1.025 -0.771
H 0.410 -1.053 1.785
C -2.372 2.458 0.188
H -1.264 -1.141 -1.267
H 0.771 1.870 -2.335
C 0.751 3.910 0.926
H 0.504 -4.465 -0.424
O -0.597 1.179 -0.948
H 0.525 4.758 0.277
H -2.596 1.481 0.615
H 1.988 -0.203 -2.498
H 2.229 -3.395 1.987
H 2.728 -3.419 0.293
H -3.204 2.787 -0.429
C 0.713 1.184 -1.481
H 0.280 -0.607 -2.570
C 0.942 -3.238 -1.740
O 0.741 -4.511 -1.369
H -0.180 -2.561 2.509
C 1.061 -0.211 -1.924
H -1.795 -0.835 0.998
H -2.114 -2.563 1.120
H -0.860 3.206 -1.203
O 1.365 -2.940 -2.821
C -0.066 -2.017 1.572
C -1.808 3.417 1.260
SMILES: C[C@H]1CC[C@@H]1OCCO[C@]1(C(=O)O)CCCN1C